Computed conformers of C[S@@](=O)C[C@@H]([SiH3])C=O (gas phase, atoms numbered as in the SMILES, hydrogens last, from a machine-learned potential, ±0.4 kJ/mol):

conformer,shape,energy above the lowest (kJ/mol)
1,C1-S2-C4-C5 -174°; S2-C4-C5-Si6 162°; C4-C5-C7-O8 -18°,0.0
2,C1-S2-C4-C5 -170°; S2-C4-C5-Si6 64°; C4-C5-C7-O8 -13°,1.1
3,C1-S2-C4-C5 -84°; S2-C4-C5-Si6 165°; C4-C5-C7-O8 -38°,4.0
4,C1-S2-C4-C5 -65°; S2-C4-C5-Si6 178°; C4-C5-C7-O8 155°,8.0
5,C1-S2-C4-C5 -175°; S2-C4-C5-Si6 167°; C4-C5-C7-O8 156°,10.3